A distorted molecule: calculated positions (Å) and forces (eV/Å, ±0.009); atoms in the order of the SMILES, hydrogens last

## C[Si](C)(C)c1cc(-c2ccccc2)n[nH]1

Energy above the relaxed shape: 6.492 eV

31
positions, forces
C -2.694 0.245 3.235 1.374 -1.847 -4.113
Si -0.895 -0.431 2.660 -1.736 1.558 1.569
C 0.516 0.444 3.681 -5.333 1.650 1.672
C -0.914 -2.189 3.064 1.288 -4.628 -2.643
C -0.816 -0.108 0.816 10.856 -1.740 6.796
C 0.499 -0.051 0.147 -7.977 0.954 -4.146
C 0.113 0.237 -1.263 -8.252 -1.360 11.187
C 0.778 0.359 -2.313 9.036 1.395 -13.395
C 2.247 0.339 -2.312 -4.150 0.109 -1.091
C 2.930 0.471 -3.507 4.256 1.400 1.515
C 2.345 0.818 -4.670 1.012 -1.251 -2.118
C 0.994 0.683 -4.821 1.728 0.811 -1.419
C 0.265 0.506 -3.778 -3.870 -1.091 7.955
N -1.310 0.341 -1.313 2.245 -0.528 1.042
N -1.641 0.084 -0.020 -13.040 2.777 -6.539
H -2.632 1.265 3.007 -0.214 1.753 -0.298
H -3.460 -0.218 2.445 1.219 0.696 2.396
H -2.788 0.149 4.269 -0.896 -0.707 1.453
H 1.401 0.129 3.277 2.580 -0.454 -0.463
H 0.297 0.164 4.858 0.901 0.821 -3.111
H 0.241 1.576 3.449 1.149 -2.151 0.843
H -1.124 -2.534 4.095 0.150 0.456 -0.550
H 0.147 -2.712 2.706 -2.344 1.357 1.155
H -1.631 -2.818 2.322 1.223 1.566 1.756
H 1.393 -0.100 0.501 5.191 -0.511 2.349
H 2.653 0.309 -1.363 1.442 -0.318 1.498
H 4.100 0.586 -3.475 -2.338 -0.550 0.094
H 2.910 0.869 -5.588 0.441 0.393 0.138
H 0.550 0.748 -5.749 -0.829 0.277 -1.896
H -0.822 0.473 -3.792 0.120 -0.104 -0.381
H -2.829 0.237 0.250 4.766 -0.736 -1.254